## Vibrations, computed (gas phase, harmonic)

### CC(=O)O/C=N\C(=O)CC1CCC1, C9H13NO3

Vibrational wavenumbers, cm⁻¹: 18, 30, 32, 80, 95, 99, 106, 134, 182, 214, 282, 324, 394, 397, 485, 508, 588, 628, 648, 667, 682, 776, 795, 867, 892, 915, 937, 960, 968, 972, 989, 1008, 1060, 1073, 1084, 1130, 1142, 1162, 1204, 1223, 1232, 1256, 1258, 1270, 1279, 1296, 1346, 1384, 1412, 1416, 1455, 1478, 1484, 1485, 1491, 1518, 1746, 1787, 1839, 3026, 3044, 3050, 3066, 3067, 3070, 3082, 3113, 3125, 3136, 3142, 3187, 3221
Zero-point energy: 133.7 kcal/mol
Entropy at 298.15 K (vibrations below 60 cm^-1 counted as 60): 495.9 J/(mol K)
Rotational constants (GHz): 1.350, 0.397, 0.343

### CC(=O)O/C=N/C(=O)CC=O, C6H7NO4

Vibrational wavenumbers, cm⁻¹: 26, 42, 72, 97, 103, 110, 135, 177, 246, 264, 328, 435, 498, 545, 588, 625, 665, 735, 809, 878, 928, 1000, 1009, 1016, 1031, 1073, 1148, 1207, 1225, 1286, 1334, 1383, 1412, 1419, 1446, 1478, 1485, 1729, 1772, 1786, 1845, 2954, 3059, 3068, 3114, 3144, 3176, 3188
Zero-point energy: 81.6 kcal/mol
Entropy at 298.15 K (vibrations below 60 cm^-1 counted as 60): 458.5 J/(mol K)
Rotational constants (GHz): 2.223, 0.539, 0.499

### CC(=O)O/C=N\C(=O)CC=O, C6H7NO4

Vibrational wavenumbers, cm⁻¹: 29, 43, 56, 97, 112, 114, 139, 172, 226, 299, 392, 443, 505, 578, 588, 636, 683, 734, 787, 869, 940, 962, 989, 1012, 1043, 1073, 1129, 1189, 1229, 1266, 1338, 1395, 1413, 1422, 1441, 1479, 1484, 1743, 1776, 1788, 1840, 2944, 3051, 3067, 3106, 3143, 3188, 3216
Zero-point energy: 81.7 kcal/mol
Entropy at 298.15 K (vibrations below 60 cm^-1 counted as 60): 455.8 J/(mol K)
Rotational constants (GHz): 1.854, 0.707, 0.634

### CC(=O)O/C=N/C(=O)C[S@](C)=O, C6H9NO4S

Vibrational wavenumbers, cm⁻¹: 28, 41, 51, 90, 102, 109, 132, 169, 211, 229, 271, 276, 333, 349, 408, 444, 507, 587, 588, 646, 681, 699, 792, 865, 883, 960, 981, 996, 1006, 1015, 1072, 1087, 1124, 1159, 1220, 1231, 1294, 1341, 1391, 1412, 1450, 1460, 1468, 1479, 1485, 1739, 1758, 1846, 3046, 3068, 3087, 3143, 3152, 3162, 3164, 3187, 3188
Zero-point energy: 96.7 kcal/mol
Entropy at 298.15 K (vibrations below 60 cm^-1 counted as 60): 492.3 J/(mol K)
Rotational constants (GHz): 1.669, 0.395, 0.364

### CC(=O)OCC(=O)/N=C\OC(F)(F)F, C6H6F3NO4

Vibrational wavenumbers, cm⁻¹: 21, 22, 30, 69, 82, 89, 95, 114, 189, 246, 307, 322, 403, 426, 441, 465, 532, 589, 599, 624, 636, 659, 703, 757, 859, 877, 939, 950, 1010, 1058, 1072, 1091, 1136, 1178, 1228, 1256, 1271, 1304, 1333, 1401, 1414, 1434, 1463, 1482, 1488, 1764, 1808, 1820, 3067, 3074, 3139, 3145, 3184, 3194
Zero-point energy: 82.7 kcal/mol
Entropy at 298.15 K (vibrations below 60 cm^-1 counted as 60): 503.8 J/(mol K)
Rotational constants (GHz): 1.279, 0.355, 0.313

### CC(=O)OCC(=O)/N=C/c1ccccc1, C11H11NO3

Vibrational wavenumbers, cm⁻¹: 18, 30, 52, 73, 88, 98, 120, 132, 224, 263, 288, 306, 331, 410, 429, 472, 524, 576, 599, 613, 626, 657, 702, 749, 771, 848, 864, 871, 926, 948, 997, 1007, 1013, 1017, 1024, 1046, 1058, 1072, 1098, 1113, 1173, 1176, 1194, 1258, 1276, 1302, 1333, 1353, 1394, 1410, 1420, 1466, 1481, 1487, 1488, 1532, 1628, 1652, 1676, 1780, 1808, 3067, 3068, 3080, 3141, 3144, 3178, 3184, 3187, 3198, 3208, 3213
Zero-point energy: 127.2 kcal/mol
Entropy at 298.15 K (vibrations below 60 cm^-1 counted as 60): 505.1 J/(mol K)
Rotational constants (GHz): 2.033, 0.221, 0.212